Isomers (computed, gas phase, 298.15 K)

C8H13NO3 (±0.9 kJ/mol):

| isomer | ΔH relative to the lowest isomer listed (kJ/mol) |
| --- | --- |
| CC(=O)C[C@H]1CC[C@@H]([N+](=O)[O-])C1 | 0 |
| CC(=O)C[C@H]1CC[C@H]([N+](=O)[O-])C1 | 3 |

C17H25ClOS (±1.3 kJ/mol):

| isomer | ΔH relative to the lowest isomer listed (kJ/mol) |
| --- | --- |
| CCO[C@]1(Cl)c2cccc(C(C)(C)C)c2CC[C@@H]1SC | 0 |
| CCO[C@]1(Cl)c2cccc(C(C)(C)C)c2CC[C@H]1SC | 10 |

C19H18FN3S (±1.4 kJ/mol):

| isomer | ΔH relative to the lowest isomer listed (kJ/mol) |
| --- | --- |
| Cc1cc(CSc2ncnc(C#C[C@@H]3[C@@H]4CCC[C@H]34)n2)ccc1F | 0 |
| Cc1cc(CSc2ncnc(C#C[C@H]3[C@@H]4CCC[C@H]34)n2)ccc1F | 3 |

C4H6ClNO2 (±0.8 kJ/mol):

| isomer | ΔH relative to the lowest isomer listed (kJ/mol) |
| --- | --- |
| N[C@H]1C[C@H](Cl)C(=O)O1 | 0 |
| N[C@H]1C[C@@H](Cl)C(=O)O1 | 2 |

C16H31BrNO3P (±1.3 kJ/mol):

| isomer | ΔH relative to the lowest isomer listed (kJ/mol) |
| --- | --- |
| CC(C)C[C@](COCCBr)(C(=O)O)[C@H]1CNCC[C@@H]1P(C)C | 0 |
| CC(C)C[C@](COCCBr)(C(=O)O)[C@@H]1CNCC[C@H]1P(C)C | 0 |
| CC(C)C[C@](COCCBr)(C(=O)O)[C@H]1CNCC[C@H]1P(C)C | 3 |

C6H7NOS (±1.7 kJ/mol):

| isomer | ΔH relative to the lowest isomer listed (kJ/mol) |
| --- | --- |
| CSc1cc[nH]c(=O)c1 | 0 |
| N#C[C@H]1CC[C@@H](S)C1=O | 38 |
| CSn1ccc(=O)cc1 | 78 |
| C#CN1C[C@H](S)CC1=O | 170 |
| C#C[C@H]1CC(=O)N(S)C1 | 179 |
| CC#C[C@H]1NC(=O)[C@@H]1S | 197 |
| C#CC[C@H]1C(=O)N[C@@H]1S | 200 |
| C#C[C@H]1NC(=O)[C@@H]1SC | 218 |

C19H35BrO2 (±1.3 kJ/mol):

| isomer | ΔH relative to the lowest isomer listed (kJ/mol) |
| --- | --- |
| COC[C@](C)([C@H]1CC[C@@H](OC)[C@@]2(Br)CCCC[C@@H]12)C(C)(C)C | 0 |
| COC[C@](C)([C@H]1CC[C@H](OC)[C@@]2(Br)CCCC[C@@H]12)C(C)(C)C | 13 |
| COC[C@](C)([C@H]1CC[C@@H](OC)[C@]2(Br)CCCC[C@H]12)C(C)(C)C | 28 |
| COC[C@](C)([C@H]1CC[C@@H](OC)[C@]2(Br)CCCC[C@@H]12)C(C)(C)C | 49 |

C6H7FO2S (±0.8 kJ/mol):

| isomer | ΔH relative to the lowest isomer listed (kJ/mol) |
| --- | --- |
| C=C/C=C(\C(=O)F)[S@](C)=O | 0 |
| C=C/C=C(/C(=O)F)[S@](C)=O | 5 |